Loss of carbon dioxide by substituent, calculated (gas phase, 298.15 K, ±0.7 kcal/mol)

{"substituent": "trifluoromethyl", "molecule": "O=C(O)C(Cc1cccs1)C(F)(F)F", "product": "FC(F)(F)CCc1cccs1 + O=C=O", "reaction_enthalpy_kcal_per_mol": -10.6}
{"substituent": "phenoxy", "molecule": "O=C(O)C(Cc1cccs1)Oc1ccccc1", "product": "c1ccc(OCCc2cccs2)cc1 + O=C=O", "reaction_enthalpy_kcal_per_mol": -8.0}
{"substituent": "mercapto", "molecule": "O=C(O)C(S)Cc1cccs1", "product": "SCCc1cccs1 + O=C=O", "reaction_enthalpy_kcal_per_mol": -7.7}
{"substituent": "chloromethyl", "molecule": "O=C(O)C(CCl)Cc1cccs1", "product": "ClCCCc1cccs1 + O=C=O", "reaction_enthalpy_kcal_per_mol": -7.0}
{"substituent": "4-methoxyphenyl", "molecule": "COc1ccc(C(Cc2cccs2)C(=O)O)cc1", "product": "COc1ccc(CCc2cccs2)cc1 + O=C=O", "reaction_enthalpy_kcal_per_mol": -6.5}
{"substituent": "H", "molecule": "O=C(O)CCc1cccs1", "product": "CCc1cccs1 + O=C=O", "reaction_enthalpy_kcal_per_mol": -6.4}
{"substituent": "ethyl", "molecule": "CCC(Cc1cccs1)C(=O)O", "product": "CCCCc1cccs1 + O=C=O", "reaction_enthalpy_kcal_per_mol": -5.9}